Computed positions (Å) and forces (eV/Å, ±0.009), distorted molecules. Atoms in the order of the SMILES, hydrogens last

CC/C=N/CC(C)(C)C

Energy above the relaxed shape: 0.356 eV

26
positions, forces
C -3.374 0.788 0.540 1.294 -0.073 -1.761
C -3.099 -0.663 0.152 0.597 -0.829 0.892
C -1.632 -1.091 0.284 -1.041 3.181 0.194
N -0.742 -0.238 0.633 -0.410 -0.933 -0.001
C 0.618 -0.743 0.676 0.304 0.030 0.563
C 1.568 0.101 -0.162 0.827 0.791 -0.461
C 1.629 1.522 0.395 -0.407 0.853 -1.485
C 1.131 0.153 -1.641 -1.175 -0.882 1.529
C 2.979 -0.509 -0.107 -1.071 -1.515 1.235
H -3.038 1.019 1.524 0.055 0.003 0.792
H -2.797 1.474 -0.139 -0.631 -0.608 0.551
H -4.417 0.959 0.414 -0.811 0.420 0.089
H -3.687 -1.357 0.811 0.319 0.499 -0.578
H -3.393 -0.890 -0.880 -0.107 0.141 0.182
H -1.411 -2.055 -0.045 0.587 -1.861 -0.328
H 0.679 -1.768 0.304 -0.044 -0.283 0.106
H 0.954 -0.728 1.750 -0.203 -0.007 -0.923
H 2.008 1.520 1.381 0.351 -0.045 1.267
H 2.343 2.148 -0.205 -0.738 -0.475 0.358
H 0.621 2.002 0.405 0.806 -0.337 -0.086
H 0.159 0.627 -1.704 -0.147 0.208 -0.142
H 1.817 0.648 -2.265 0.983 0.764 -0.631
H 1.008 -0.858 -2.004 0.002 -0.382 -0.239
H 2.945 -1.540 -0.506 0.129 0.425 -0.020
H 3.686 0.057 -0.643 0.760 0.728 -0.782
H 3.347 -0.611 0.930 -0.230 0.186 -0.326

CC#C[C@H]1C=C[C@H](c2ccc(OC)cc2)C=C1

Energy above the relaxed shape: 10.562 eV

33
positions, forces
C 4.095 -1.399 5.132 1.049 -4.964 3.289
C 2.967 -1.320 4.367 -8.230 3.399 -5.892
C 1.920 -1.005 3.682 3.285 0.477 2.841
C 0.682 -0.448 2.914 3.978 -6.731 -2.470
C 0.649 0.801 2.302 3.575 2.484 -9.411
C 1.007 1.009 0.795 -1.062 -0.740 3.744
C 0.785 -0.275 -0.370 1.249 3.008 5.397
C -0.312 0.242 -1.123 -3.820 0.498 -3.200
C -1.649 0.383 -0.636 0.675 -0.922 1.519
C -2.744 0.729 -1.459 13.684 -0.505 -4.206
C -2.591 0.881 -2.881 5.757 -1.642 4.357
O -3.656 1.088 -3.531 -1.951 2.026 -2.894
C -3.358 1.493 -4.935 -18.530 -17.991 2.745
C -1.234 0.687 -3.396 -4.035 0.532 5.176
C -0.217 0.490 -2.509 3.260 -1.401 0.172
C 0.662 -1.566 0.378 -0.544 -2.202 1.543
C 0.662 -1.763 1.763 -0.850 5.521 -2.594
H 3.654 -1.581 6.221 1.600 0.239 -1.826
H 4.582 -2.387 4.741 -0.212 1.485 1.320
H 4.829 -0.659 5.134 0.745 1.486 -0.211
H -0.171 -0.439 3.428 -3.243 -1.324 2.856
H 0.986 1.661 2.744 0.190 2.030 1.876
H 1.334 2.145 0.472 -1.184 -3.138 0.520
H 1.743 -0.228 -0.780 1.225 -0.035 -1.631
H -1.688 0.072 0.478 -0.776 0.831 -1.835
H -3.600 0.713 -1.274 -13.003 -0.043 4.222
H -2.820 2.104 -5.012 13.604 15.923 -1.888
H -3.099 0.500 -5.289 0.610 0.496 -1.080
H -4.511 1.615 -5.247 3.041 0.509 -0.024
H -1.146 0.937 -4.327 1.411 0.855 -5.308
H 0.830 0.314 -2.924 -1.392 0.470 0.282
H 0.569 -2.514 -0.312 0.133 1.817 1.460
H 0.334 -2.645 2.151 -0.240 -2.450 1.154

OB(O)[C@@H]1C=C1S

Energy above the relaxed shape: 0.177 eV

12
positions, forces
O -1.002 1.147 -1.955 -0.854 -0.312 -3.788
B -0.695 0.860 -0.725 1.130 -1.853 2.722
O -0.715 1.869 0.169 -0.113 0.811 0.338
C -0.241 -0.607 -0.266 -0.353 1.261 -0.437
C -0.452 -1.061 1.177 0.063 0.091 -0.219
C 0.755 -0.722 0.848 0.209 -0.394 0.762
S 2.413 -0.618 1.324 -0.187 0.282 -0.653
H -0.999 0.387 -2.583 0.038 1.102 1.032
H -0.435 1.644 1.057 -0.025 -0.222 -0.112
H -0.193 -1.346 -1.053 -0.004 -0.535 -0.122
H -1.200 -1.413 1.858 0.080 -0.061 0.072
H 2.805 -0.028 0.171 0.016 -0.169 0.405

C=C(Br)/C=C/[N+](=O)[O-]

Energy above the relaxed shape: 6.893 eV

12
positions, forces
C -0.694 2.345 -0.066 11.543 2.948 0.908
C 0.147 1.223 0.056 -0.374 5.131 -0.447
Br 2.257 1.719 0.032 -2.899 -1.138 0.163
C -0.479 0.011 0.021 16.643 -2.667 0.429
C 0.520 -1.201 0.048 -9.640 5.198 -0.560
N 0.188 -2.508 -0.008 -15.884 10.612 -1.266
O 0.759 -3.392 0.169 9.858 -12.616 1.955
O -1.197 -2.527 -0.055 2.696 -0.785 -0.455
H -1.556 2.156 -0.306 -9.421 -1.974 -1.923
H -0.330 3.431 -0.341 -0.517 -2.441 1.066
H -1.254 -0.420 0.019 -11.937 -4.113 -0.093
H 1.424 -1.085 0.056 9.930 1.845 0.223

CC(=O)C/C=C/[C@@H](O)NC(C)=O

Energy above the relaxed shape: 0.157 eV

25
positions, forces
C -3.412 -1.754 -2.604 0.006 -0.015 -0.013
C -2.231 -1.045 -1.994 -0.065 -0.012 0.113
O -2.042 0.140 -2.149 0.024 -0.019 -0.002
C -1.295 -1.905 -1.161 -1.154 -0.669 1.826
C -0.040 -1.197 -0.774 -0.063 -0.021 0.117
C 0.294 -0.928 0.484 0.044 0.021 -0.009
C 1.535 -0.187 0.872 -0.042 -0.017 -0.010
O 2.376 -0.034 -0.240 0.019 0.009 0.007
N 1.147 1.095 1.439 0.003 0.009 -0.005
C 2.121 1.917 1.915 0.002 0.009 0.006
C 1.685 3.283 2.374 -0.011 0.005 -0.042
O 3.285 1.549 1.979 0.000 -0.007 0.000
H -3.964 -2.300 -1.840 0.007 0.000 0.004
H -4.061 -1.037 -3.095 -0.001 0.004 -0.004
H -3.059 -2.487 -3.331 -0.008 -0.001 -0.007
H -1.074 -2.810 -1.734 -0.049 -0.033 0.086
H -1.906 -2.267 -0.190 1.296 0.770 -2.088
H 0.620 -0.879 -1.570 -0.010 -0.011 -0.012
H -0.352 -1.217 1.306 -0.010 -0.006 -0.001
H 2.065 -0.722 1.663 0.009 0.001 0.000
H 3.175 0.383 0.104 -0.009 -0.004 -0.006
H 0.274 1.497 1.141 0.004 -0.004 0.001
H 0.626 3.465 2.211 0.005 -0.001 0.002
H 1.905 3.373 3.435 0.007 0.005 0.027
H 2.271 4.031 1.846 -0.006 -0.013 0.009

C=C[C@@H](CC)C[C@@H](S)C=C

Energy above the relaxed shape: 0.229 eV

26
positions, forces
C -2.966 -0.612 -0.989 0.010 0.035 0.001
C -1.854 -1.154 -0.496 -0.006 -0.001 0.017
C -0.637 -0.387 -0.073 -0.057 -0.047 -0.047
C -0.323 -0.627 1.406 -0.018 -0.008 0.010
C -1.451 -0.196 2.332 0.017 0.005 -0.007
C 0.534 -0.787 -0.981 -0.324 0.130 0.276
C 1.818 0.009 -0.741 -0.431 -0.299 -0.106
S 2.951 -0.739 -1.950 2.250 2.005 0.764
C 1.629 1.472 -0.958 0.093 -0.070 -0.096
C 1.917 2.401 -0.047 0.012 -0.001 -0.001
H -3.059 0.461 -1.105 -0.002 -0.024 0.000
H -3.806 -1.220 -1.290 -0.011 -0.006 -0.005
H -1.793 -2.235 -0.391 -0.002 -0.004 0.003
H -0.839 0.679 -0.214 0.004 -0.005 0.002
H 0.583 -0.080 1.672 0.008 0.000 0.002
H -0.102 -1.690 1.551 -0.005 0.013 0.000
H -2.363 -0.756 2.133 -0.008 -0.003 -0.004
H -1.678 0.862 2.194 0.002 -0.006 0.002
H -1.180 -0.349 3.376 0.003 0.003 0.007
H 0.235 -0.651 -2.024 -0.010 0.014 -0.002
H 0.746 -1.852 -0.848 0.001 0.006 0.014
H 2.193 -0.170 0.265 0.080 -0.040 -0.039
H 4.033 0.195 -1.601 -1.597 -1.688 -0.789
H 1.236 1.759 -1.928 -0.006 0.009 -0.007
H 2.315 2.130 0.922 0.007 -0.001 -0.003
H 1.767 3.452 -0.248 -0.010 -0.018 0.010

CC(C)[C@@H](O)CN(C)C

Energy above the relaxed shape: 1.442 eV

26
positions, forces
C -0.734 2.364 -0.744 0.370 1.386 0.094
C 0.649 1.716 -0.607 -1.293 -1.325 0.064
C 1.523 2.010 -1.772 -1.082 3.748 -1.528
C 0.467 0.153 -0.498 2.620 2.418 0.710
O 1.851 -0.404 -0.406 -1.834 2.262 -0.935
C -0.374 -0.207 0.676 5.070 -2.013 3.351
N -0.147 -1.662 0.988 -0.394 0.224 -2.084
C -0.910 -2.507 0.025 0.332 1.913 -1.102
C -0.525 -1.964 2.300 -3.958 -3.563 0.068
H -1.246 1.942 -1.598 -0.299 -0.253 -0.172
H -1.350 2.213 0.173 0.388 0.408 -0.752
H -0.610 3.476 -1.006 -0.289 -1.500 0.736
H 1.118 2.085 0.295 0.190 -0.123 0.358
H 1.656 3.198 -1.864 -0.216 -2.426 0.180
H 1.077 1.708 -2.745 0.264 -0.034 0.656
H 2.471 1.607 -1.651 1.666 -0.832 0.040
H 0.065 -0.164 -1.413 -0.753 -0.627 -1.323
H 1.691 -1.164 0.098 -0.099 -2.067 1.327
H -1.341 0.060 0.708 -3.786 0.738 -0.734
H 0.033 0.278 1.650 -0.225 -0.288 -1.704
H -0.498 -2.301 -1.017 -0.668 -0.091 1.214
H -0.688 -3.556 0.183 -0.537 -0.104 0.405
H -2.008 -2.168 0.048 1.226 -1.075 -0.034
H -0.055 -1.451 3.029 1.893 1.917 2.079
H -1.659 -1.816 2.501 1.200 0.064 -0.367
H -0.415 -3.071 2.549 0.212 1.243 -0.549

C=C(/C=C/C)CCl

Energy above the relaxed shape: 0.846 eV

16
positions, forces
C -0.175 0.566 -2.448 -0.777 -2.165 4.224
C -0.303 -0.052 -1.137 0.638 1.566 -4.210
C 0.250 0.647 0.059 -2.291 -3.804 -1.459
C 0.172 0.089 1.260 1.640 2.173 0.993
C 0.755 0.816 2.459 -1.116 -1.109 1.347
C -0.975 -1.403 -1.129 2.773 1.161 3.898
Cl 0.261 -2.739 -0.750 -0.531 0.509 -0.307
H -0.590 0.085 -3.338 0.318 0.334 0.336
H 0.266 1.537 -2.437 0.199 0.488 -0.548
H 0.644 1.553 -0.170 1.219 2.628 -0.145
H -0.188 -0.881 1.388 -0.647 -1.340 0.197
H 1.112 1.798 2.171 0.149 -0.004 0.096
H -0.074 0.941 3.246 1.232 -0.060 -0.998
H 1.564 0.207 2.960 -0.752 0.737 -0.598
H -1.395 -1.627 -2.012 -1.462 -0.829 -2.846
H -1.629 -1.442 -0.277 -0.593 -0.284 0.021